# Calculated electron affinities of radicals (gas phase, 298.15 K, ±1.9 kJ/mol)

{"radical": "C1CC2CSC2CC[N]1", "anion": "C1CC2CSC2CC[N-]1", "electron_affinity_kj_per_mol": 103.2}
{"radical": "CC(=O)NCC=C[NH]", "anion": "CC(=O)NCC=C[NH-]", "electron_affinity_kj_per_mol": 156.9}
{"radical": "[CH2]C(=O)NCC=CN", "anion": "[CH2-]C(=O)NCC=CN", "electron_affinity_kj_per_mol": 167.9}
{"radical": "CC(=O)CC(=O)[CH]O", "anion": "CC(=O)CC(=O)[CH-]O", "electron_affinity_kj_per_mol": 178.4}
{"radical": "CC1C[C](Br)C(=O)O1", "anion": "CC1C[C-](Br)C(=O)O1", "electron_affinity_kj_per_mol": 197.0}
{"radical": "[O]CCc1cccs1", "anion": "[O-]CCc1cccs1", "electron_affinity_kj_per_mol": 205.8}
{"radical": "CC(=O)CC(=O)C[O]", "anion": "CC(=O)CC(=O)C[O-]", "electron_affinity_kj_per_mol": 261.7}
{"radical": "CC(=O)[N]CC=CN", "anion": "CC(=O)[N-]CC=CN", "electron_affinity_kj_per_mol": 262.3}
{"radical": "[CH2]C(=O)CC(=O)CO", "anion": "[CH2-]C(=O)CC(=O)CO", "electron_affinity_kj_per_mol": 267.3}
{"radical": "CC(=O)[CH]C(=O)CO", "anion": "CC(=O)[CH-]C(=O)CO", "electron_affinity_kj_per_mol": 306.4}